# Geometry, calculated (isolated molecules, Å, at the energy minimum)

## CN(C)C(=C=O)CS(C)(=O)=O, C6H11NO3S

Rotational constants (GHz): 1.458, 0.675, 0.575

22
CN(C)C(=C=O)CS(C)(=O)=O C6H11NO3S
C -0.05 0.43 2.34
N -0.49 0.05 1.00
C -1.93 -0.20 0.98
C -0.04 0.96 -0.00
C -0.82 1.97 -0.37
O -1.56 2.81 -0.68
C 1.28 0.74 -0.65
S 1.23 -0.39 -2.04
C 0.72 -1.93 -1.35
O 2.58 -0.54 -2.51
O 0.20 0.06 -2.93
H -0.26 -0.38 3.03
H -0.54 1.34 2.69
H 1.03 0.60 2.33
H -2.17 -0.99 1.68
H -2.23 -0.51 -0.02
H -2.52 0.69 1.25
H 1.69 1.64 -1.10
H 2.01 0.35 0.06
H -0.25 -1.81 -0.87
H 0.66 -2.62 -2.19
H 1.47 -2.27 -0.64

## CC(C)(CC(F)(F)F)S[C@@H]1CC[C@@](O)(Cl)[C@@H]1O, C10H16ClF3O2S

Rotational constants (GHz): 0.768, 0.174, 0.167

33
CC(C)(CC(F)(F)F)S[C@@H]1CC[C@@](O)(Cl)[C@@H]1O C10H16ClF3O2S
C 0.00 -0.13 -2.07
C -1.18 0.42 -1.28
C -1.83 1.57 -2.04
C -2.21 -0.65 -0.89
C -2.67 -1.60 -1.97
F -1.71 -2.46 -2.33
F -3.08 -0.98 -3.08
F -3.70 -2.33 -1.53
S -0.63 1.20 0.30
C 0.44 -0.04 1.05
C 0.36 0.03 2.58
C 1.69 -0.57 3.03
C 2.67 0.08 2.07
O 2.91 1.37 2.48
Cl 4.22 -0.86 1.97
C 1.96 0.07 0.69
O 2.32 1.22 -0.03
H -0.34 -0.48 -3.05
H 0.48 -0.97 -1.57
H 0.75 0.65 -2.22
H -1.10 2.35 -2.24
H -2.65 2.01 -1.46
H -2.23 1.22 -2.98
H -1.82 -1.29 -0.10
H -3.10 -0.16 -0.50
H 0.09 -1.03 0.73
H 0.31 1.07 2.91
H -0.51 -0.49 2.97
H 1.70 -1.65 2.88
H 1.96 -0.35 4.06
H 3.11 1.87 1.67
H 2.27 -0.80 0.12
H 1.50 1.73 -0.17

## CC(C)(CC(F)(F)F)S[C@@H]1CC[C@](O)(Cl)[C@@H]1O, C10H16ClF3O2S

Rotational constants (GHz): 0.746, 0.200, 0.187

33
CC(C)(CC(F)(F)F)S[C@@H]1CC[C@](O)(Cl)[C@@H]1O C10H16ClF3O2S
C -1.77 -0.42 1.83
C -0.41 -1.03 1.48
C -0.35 -2.46 2.01
C 0.79 -0.20 1.97
C 0.74 0.31 3.39
F 1.93 0.82 3.73
F -0.17 1.28 3.56
F 0.46 -0.65 4.29
S -0.26 -1.26 -0.34
C -0.37 0.43 -0.99
C -1.37 0.54 -2.18
C -0.61 1.23 -3.31
C 0.83 0.84 -3.08
O 1.72 1.59 -3.80
Cl 1.03 -0.93 -3.50
C 0.97 0.97 -1.56
O 2.15 0.43 -1.03
H -2.56 -1.01 1.37
H -1.86 0.61 1.48
H -1.91 -0.41 2.91
H -0.47 -2.47 3.09
H 0.61 -2.93 1.76
H -1.14 -3.06 1.57
H 1.70 -0.79 1.87
H 0.92 0.69 1.35
H -0.68 1.07 -0.17
H -2.27 1.07 -1.89
H -1.66 -0.46 -2.49
H -0.96 0.95 -4.30
H -0.66 2.32 -3.22
H 2.61 1.39 -3.47
H 1.02 2.04 -1.37
H 2.01 -0.53 -0.97

## CC(C)(CC(F)(F)F)S[C@@H]1CC[C@](O)(Cl)[C@H]1O, C10H16ClF3O2S

Rotational constants (GHz): 0.676, 0.199, 0.176

33
CC(C)(CC(F)(F)F)S[C@@H]1CC[C@](O)(Cl)[C@H]1O C10H16ClF3O2S
C -1.63 0.75 -1.64
C -1.78 -0.34 -0.58
C -2.94 -1.26 -0.97
C -1.95 0.21 0.84
C -2.94 1.33 1.05
F -4.15 1.07 0.53
F -2.53 2.48 0.51
F -3.12 1.55 2.35
S -0.33 -1.46 -0.59
C 1.08 -0.37 -0.28
C 2.19 -0.50 -1.34
C 3.54 -0.34 -0.59
C 3.13 0.06 0.82
O 2.98 1.43 0.87
Cl 4.32 -0.49 2.08
C 1.79 -0.64 1.04
O 1.09 -0.08 2.13
H -1.42 0.29 -2.61
H -0.82 1.45 -1.41
H -2.55 1.33 -1.73
H -2.75 -1.71 -1.95
H -3.87 -0.70 -1.02
H -3.05 -2.07 -0.24
H -1.01 0.59 1.23
H -2.25 -0.61 1.50
H 0.71 0.66 -0.24
H 2.13 -1.47 -1.82
H 2.06 0.26 -2.11
H 4.07 -1.29 -0.55
H 4.19 0.41 -1.01
H 2.41 1.62 1.63
H 1.96 -1.71 1.18
H 1.45 -0.45 2.94

## CN(C)[C@@H]1CC(=O)N1, C5H10N2O

Rotational constants (GHz): 4.901, 1.282, 1.222

18
CN(C)[C@@H]1CC(=O)N1 C5H10N2O
C 1.40 -1.49 -0.33
N 0.71 -0.55 0.53
C 1.40 0.73 0.55
C -0.68 -0.47 0.18
C -1.17 0.43 -1.01
C -1.99 1.17 0.05
O -2.80 2.06 0.05
N -1.47 0.39 1.05
H 0.91 -2.46 -0.30
H 2.43 -1.62 0.03
H 1.45 -1.16 -1.38
H 1.57 1.14 -0.45
H 0.83 1.45 1.14
H 2.37 0.59 1.03
H -1.06 -1.48 0.12
H -1.78 -0.08 -1.76
H -0.40 1.03 -1.49
H -1.72 0.31 2.02

## C=C[C@@H](N/C=C/SC)OC, C7H13NOS

Rotational constants (GHz): 2.082, 0.476, 0.402

23
C=C[C@@H](N/C=C/SC)OC C7H13NOS
C -3.43 -0.82 1.18
C -2.52 -0.11 1.83
C -1.09 0.04 1.39
N -0.92 -0.27 0.00
C 0.26 -0.77 -0.50
C 0.66 -0.70 -1.78
S 2.07 -1.59 -2.32
C 3.16 -0.23 -2.78
O -0.72 1.36 1.74
C 0.67 1.61 1.59
H -4.44 -0.90 1.56
H -3.19 -1.35 0.27
H -2.76 0.41 2.75
H -0.45 -0.66 1.94
H -1.48 0.29 -0.62
H 0.87 -1.29 0.23
H 0.06 -0.18 -2.52
H 4.06 -0.66 -3.21
H 2.68 0.41 -3.53
H 3.43 0.36 -1.91
H 0.97 1.58 0.54
H 1.26 0.88 2.15
H 0.85 2.60 1.99